Computed enthalpies of homolysis of COOC(C)CC(=O)OC (isolated molecules, 298.15 K, some bonds left out, ±0.02 eV)

bond: radicals formed | enthalpy of homolysis (eV)
- C-H: [CH2]C(CC(=O)OC)OOC + [H] | 4.494
- C-O: COOC(C)C[C]=O + C[O] | 4.368
- C-H: [CH2]OC(=O)CC(C)OOC + [H] | 4.310
- C-H: [CH2]OOC(C)CC(=O)OC + [H] | 4.246
- C-H: COOC(C)[CH]C(=O)OC + [H] | 4.162
- C-C: [CH2]C(C)OOC + CO[C]=O | 4.137
- C-O: COOC(C)CC([O])=O + [CH3] | 3.817
- C-O: CO[O] + C[CH]CC(=O)OC | 3.073
- C-O: [CH3] + COC(=O)CC(C)O[O] | 2.914
- O-O: C[O] + COC(=O)CC(C)[O] | 1.754